Calculated positions (nm), displacements from the relaxed shape (nm), forces (kJ/mol/nm, ±9) and work on the way back, half of force times distance (kJ/mol), distorted molecules. Atoms in the order of the SMILES, hydrogens last

C=CC/C=N\CC(F)F

18
positions, displacements, forces, work
C -0.2242 -0.0348 0.0391 -0.0113 -0.0059 -0.0016 9373 4540 1989 67.9
C -0.1394 -0.0523 0.1494 0.0000 0.0000 0.0000 -2467 -362 -1845 0.0
C -0.0053 0.0096 0.1792 0.0000 0.0000 0.0000 -222 69 -268 0.0
C 0.0305 0.1228 0.0868 0.0000 0.0000 0.0000 5 35 -23 0.0
N 0.0883 0.1162 -0.0261 0.0000 0.0000 0.0000 6 -11 -24 0.0
C 0.1261 -0.0137 -0.0784 0.0000 0.0000 0.0000 -5 1 3 0.0
C 0.1107 -0.0102 -0.2282 0.0000 0.0000 0.0000 -7 -1 -27 0.0
F -0.0209 -0.0025 -0.2612 0.0000 0.0000 0.0000 8 -3 1 0.0
F 0.1584 -0.1259 -0.2814 0.0000 0.0000 0.0000 1 14 12 0.0
H -0.1805 0.0393 -0.0368 0.0000 0.0000 0.0000 -1178 -1214 784 0.0
H -0.3075 -0.0788 0.0266 0.0000 0.0000 0.0000 -5579 -2997 -749 0.0
H -0.1756 -0.1224 0.2238 0.0000 0.0000 0.0000 147 -18 179 0.0
H 0.0716 -0.0680 0.1764 0.0000 0.0000 0.0000 -26 -16 -15 0.0
H -0.0061 0.0478 0.2815 0.0000 0.0000 0.0000 -47 -28 -28 0.0
H 0.0025 0.2226 0.1198 0.0000 0.0000 0.0000 -5 -2 6 0.0
H 0.2315 -0.0318 -0.0569 0.0000 0.0000 0.0000 5 -2 4 0.0
H 0.0668 -0.0974 -0.0408 0.0000 0.0000 0.0000 -7 -7 3 0.0
H 0.1620 0.0737 -0.2747 0.0000 0.0000 0.0000 1 -1 -1 0.0

Sum of the work: 67.9 kJ/mol. Energy above the relaxed shape: 63.9 kJ/mol

NC(=O)CC[C@@H](Br)C1CC1

22
positions, displacements, forces, work
N -0.1517 0.2981 -0.1303 0.0000 0.0000 0.0000 13 13 9 0.0
C -0.0514 0.2135 -0.0955 0.0000 0.0000 0.0000 11 -7 1 0.0
O 0.0252 0.2378 -0.0039 0.0000 0.0000 0.0000 -21 3 -11 0.0
C -0.0394 0.0892 -0.1817 0.0000 0.0000 0.0000 1 13 -23 0.0
C 0.0388 -0.0208 -0.1122 0.0000 0.0000 0.0000 -10 -39 8 0.0
C -0.0260 -0.0728 0.0147 0.0000 0.0000 0.0000 -242 -167 -71 0.0
Br -0.1998 -0.1568 -0.0286 0.0000 0.0000 0.0000 -55 18 -43 0.0
C 0.0590 -0.1718 0.0871 0.0000 0.0000 0.0000 -1008 138 -771 0.0
C 0.0392 -0.1916 0.2341 0.0000 0.0000 0.0000 -1293 -101 525 0.0
C 0.1501 -0.1118 0.1843 -0.0096 0.0048 -0.0005 4950 -2635 277 30.2
H -0.2202 0.2726 -0.1987 0.0000 0.0000 0.0000 1 -4 8 0.0
H -0.1652 0.3811 -0.0756 0.0000 0.0000 0.0000 0 -10 -6 0.0
H -0.1386 0.0541 -0.2105 0.0000 0.0000 0.0000 12 -2 6 0.0
H 0.0121 0.1187 -0.2734 0.0000 0.0000 0.0000 -12 -1 15 0.0
H 0.1364 0.0183 -0.0830 0.0000 0.0000 0.0000 24 9 0 0.0
H 0.0548 -0.1039 -0.1810 0.0000 0.0000 0.0000 -1 20 11 0.0
H -0.0525 0.0093 0.0809 0.0000 0.0000 0.0000 -5 0 6 0.0
H 0.0887 -0.2581 0.0290 0.0000 0.0000 0.0000 169 77 27 0.0
H -0.0397 -0.1345 0.2810 0.0000 0.0000 0.0000 -237 -180 -60 0.0
H 0.0533 -0.2909 0.2739 0.0000 0.0000 0.0000 181 94 49 0.0
H 0.2560 -0.1650 0.1904 0.0000 0.0000 0.0000 -2145 1187 -109 0.0
H 0.1612 -0.0095 0.1984 0.0000 0.0000 0.0000 -333 1574 152 0.0

Sum of the work: 30.2 kJ/mol. Energy above the relaxed shape: 32.1 kJ/mol